Vibrations, computed (gas phase, harmonic)

CS(=O)(=O)[C@H](O)Cc1cc(Cl)oc1Cl, C7H8Cl2O4S

Vibrational wavenumbers, cm⁻¹: 23, 36, 53, 107, 148, 166, 181, 195, 221, 223, 232, 306, 323, 344, 424, 428, 443, 460, 483, 513, 532, 599, 637, 655, 670, 754, 830, 849, 925, 961, 970, 975, 1002, 1069, 1125, 1144, 1167, 1202, 1224, 1247, 1262, 1336, 1358, 1365, 1380, 1412, 1424, 1456, 1460, 1475, 1558, 1656, 3014, 3051, 3064, 3111, 3166, 3190, 3286, 3776
Zero-point energy: 398.6 kJ/mol
Entropy at 298.15 K (vibrations below 60 cm^-1 counted as 60): 501.9 J/(mol K)
Rotational constants (GHz): 0.737, 0.319, 0.263

CC(C)(C)CC[C@H](Br)CCO, C9H19BrO

Vibrational wavenumbers, cm⁻¹: 18, 42, 63, 84, 115, 155, 186, 214, 236, 260, 278, 280, 319, 337, 338, 366, 389, 412, 463, 482, 530, 594, 762, 767, 838, 905, 943, 949, 956, 960, 966, 1023, 1036, 1063, 1074, 1102, 1104, 1122, 1164, 1192, 1223, 1248, 1271, 1292, 1302, 1321, 1350, 1358, 1394, 1402, 1403, 1405, 1410, 1420, 1431, 1467, 1478, 1487, 1491, 1493, 1496, 1513, 1515, 1515, 1525, 3009, 3022, 3023, 3024, 3028, 3030, 3053, 3063, 3077, 3082, 3098, 3098, 3101, 3104, 3105, 3108, 3109, 3112, 3834
Zero-point energy: 708.1 kJ/mol
Entropy at 298.15 K (vibrations below 60 cm^-1 counted as 60): 500.4 J/(mol K)
Rotational constants (GHz): 1.287, 0.358, 0.313

NN[C@H]1CC[C@H]2CCC[C@@H](CSC3C[C@H]4CC[C@@H]4C3)[C@H]2CN1, C18H33N3S

Vibrational wavenumbers, cm⁻¹: 11, 31, 38, 54, 70, 84, 117, 139, 146, 171, 210, 218, 226, 230, 259, 277, 282, 297, 303, 319, 323, 342, 372, 395, 424, 426, 461, 465, 500, 543, 555, 563, 572, 599, 611, 647, 690, 712, 782, 788, 797, 803, 826, 843, 863, 886, 890, 902, 910, 913, 924, 930, 937, 945, 971, 973, 982, 985, 1001, 1013, 1034, 1037, 1050, 1059, 1074, 1085, 1090, 1099, 1112, 1114, 1120, 1141, 1147, 1148, 1162, 1170, 1188, 1198, 1203, 1214, 1216, 1221, 1239, 1245, 1250, 1252, 1261, 1265, 1267, 1279, 1281, 1291, 1296, 1304, 1315, 1319, 1320, 1334, 1345, 1346, 1354, 1368, 1380, 1382, 1392, 1398, 1400, 1412, 1412, 1416, 1422, 1433, 1484, 1486, 1488, 1490, 1492, 1496, 1498, 1500, 1504, 1505, 1507, 1510, 1517, 1671, 2966, 2985, 2993, 2994, 3004, 3008, 3014, 3017, 3020, 3028, 3036, 3036, 3051, 3052, 3059, 3060, 3062, 3064, 3066, 3068, 3071, 3078, 3085, 3088, 3096, 3106, 3115, 3126, 3136, 3437, 3482, 3519, 3558
Zero-point energy: 1322.1 kJ/mol
Entropy at 298.15 K (vibrations below 60 cm^-1 counted as 60): 626.9 J/(mol K)
Rotational constants (GHz): 0.414, 0.129, 0.113